Calculated electron affinities of radicals (gas phase, 298.15 K, machine-learned potential, ±2 kJ/mol)

radical: anion | electron affinity (kJ/mol)
- CC(=O)C[N]OC(C)=O: CC(=O)C[N-]OC(C)=O | 173.5
- [CH2]C(=O)OOCC#CC: [CH2-]C(=O)OOCC#CC | 202.1
- [CH2]C(=O)ONCC(C)=O: [CH2-]C(=O)ONCC(C)=O | 222.8
- [CH2]C(=O)CNOC(C)=O: [CH2-]C(=O)CNOC(C)=O | 225.7
- CC(=O)[CH]CC(=O)C=O: CC(=O)[CH-]CC(=O)C=O | 242.1
- [CH2]C(=O)CCC(=O)C=O: [CH2-]C(=O)CCC(=O)C=O | 252.2
- CC(=O)C[CH]C(=O)C=O: CC(=O)C[CH-]C(=O)C=O | 265.1